**Conformers, computed (isolated molecules, atoms numbered as in the SMILES, hydrogens last, from a machine-learned potential, ±0.004 eV)**

FC(F)[C@H]1CCC[C@H]2CN(/C=N/c3cn[nH]n3)c3ocnc3[C@@H]2C1

conformer: shape | ΔE (eV)
1: F1-C2-C4-C5 51°; C9-N10-C11-N12 -3°; C11-N12-C13-C14 171° | 0.000
2: F1-C2-C4-C5 61°; C9-N10-C11-N12 -3°; C11-N12-C13-C14 176° | 0.031
3: F1-C2-C4-C5 60°; C9-N10-C11-N12 0°; C11-N12-C13-C14 -162° | 0.054
4: F1-C2-C4-C5 -63°; C9-N10-C11-N12 0°; C11-N12-C13-C14 -161° | 0.099

FC(F)[C@H]1CCC[C@H]2NCNCC[C@@H]21

1: F1-C2-C4-C5 57°; C2 on C4 equatorial; N9 on C8 equatorial; C13 on C14 equatorial | 0.000
2: F1-C2-C4-C5 -64°; C2 on C4 equatorial; N9 on C8 equatorial; C13 on C14 equatorial | 0.002
3: F1-C2-C4-C5 161°; C2 on C4 equatorial; N9 on C8 equatorial; C13 on C14 equatorial | 0.063
4: F1-C2-C4-C5 174°; C2 on C4 equatorial; N9 on C8 equatorial; C13 on C14 equatorial | 0.063
5: F1-C2-C4-C5 159°; C2 on C4 equatorial; N9 on C8 equatorial; C13 on C14 equatorial | 0.104

FC(F)[C@H]1CCC[C@@H]2NCNCC[C@H]21

1: F1-C2-C4-C5 56°; C2 on C4 axial; N9 on C8 equatorial; C13 on C14 equatorial | 0.000
2: F1-C2-C4-C5 48°; C2 on C4 axial; N9 on C8 equatorial; C13 on C14 equatorial | 0.046
3: F1-C2-C4-C5 155°; C2 on C4 axial; N9 on C8 equatorial; C13 on C14 equatorial | 0.079
4: F1-C2-C4-C5 62° | 0.124
5: F1-C2-C4-C5 179° | 0.135

FC(F)[C@H]1CCC[C@@H]2NCNCC[C@@H]21

1: F1-C2-C4-C5 -62°; C2 on C4 equatorial; N9 on C8 axial; C13 on C14 equatorial | 0.000
2: F1-C2-C4-C5 53°; C2 on C4 equatorial; N9 on C8 axial; C13 on C14 equatorial | 0.049
3: F1-C2-C4-C5 -54° | 0.069
4: F1-C2-C4-C5 -180° | 0.100
5: F1-C2-C4-C5 -62°; C2 on C4 equatorial; N9 on C8 axial; C13 on C14 equatorial | 0.150

FC(F)[C@H]1CCCC[C@@H](C[C@@]23CCNCC[C@H]2NCC3)CC1

1: F1-C2-C4-C5 174°; C8-C9-C10-C11 -109°; C9-C10-C11-C12 62° | 0.000
2: F1-C2-C4-C5 174°; C8-C9-C10-C11 -176°; C9-C10-C11-C12 45° | 0.001
3: F1-C2-C4-C5 -56°; C8-C9-C10-C11 -63°; C9-C10-C11-C12 84° | 0.052
4: F1-C2-C4-C5 56°; C8-C9-C10-C11 -92°; C9-C10-C11-C12 178° | 0.065
5: F1-C2-C4-C5 65°; C8-C9-C10-C11 -134°; C9-C10-C11-C12 68° | 0.069

FC(F)[C@H]1CCCC[C@H]2C[C@H]2C1

conformer: shape; ΔE (eV)
1: F1-C2-C4-C5 58°; 0.000
2: F1-C2-C4-C5 175°; 0.003
3: F1-C2-C4-C5 174°; 0.223